Calculated positions (Å), relaxed molecules. Atoms in the order of the SMILES, hydrogens last

27
C15H10N2
N -4.863 1.493 -3.891
C -3.991 1.338 -3.145
C -2.911 1.147 -2.222
C -2.006 2.183 -1.981
C -0.956 1.989 -1.100
C -0.790 0.770 -0.430
C 0.307 0.581 0.517
C 0.803 1.535 1.370
N 1.821 1.006 2.121
C 2.008 -0.310 1.770
C 2.933 -1.239 2.246
C 2.911 -2.501 1.682
C 2.002 -2.825 0.660
C 1.089 -1.899 0.190
C 1.073 -0.616 0.758
C -1.710 -0.255 -0.677
C -2.759 -0.074 -1.565
H -2.124 3.126 -2.496
H -0.239 2.782 -0.939
H 0.481 2.551 1.517
H 2.316 1.490 2.844
H 3.642 -0.982 3.020
H 3.611 -3.249 2.025
H 2.023 -3.818 0.231
H 0.411 -2.160 -0.609
H -1.616 -1.193 -0.147
H -3.468 -0.869 -1.745

Bonds of each atom but hydrogen, with their lengths:
N1: C2 1.158
C2: N1 1.158, C3 1.433
C3: C2 1.433, C4 1.397, C17 1.395
C4: C3 1.397, C5 1.384, H18 1.081
C5: C4 1.384, C6 1.401, H19 1.081
C6: C5 1.401, C7 1.461, C16 1.399
C7: C6 1.461, C8 1.372, C15 1.441
C8: C7 1.372, N9 1.371, H20 1.076
N9: C8 1.371, C10 1.375, H21 1.001
C10: N9 1.375, C11 1.395, C15 1.411
C11: C10 1.395, C12 1.382, H22 1.081
C12: C11 1.382, C13 1.406, H23 1.080
C13: C12 1.406, C14 1.383, H24 1.082
C14: C13 1.383, C15 1.403, H25 1.080
C15: C7 1.441, C10 1.411, C14 1.403
C16: C6 1.399, C17 1.386, H26 1.081
C17: C3 1.395, C16 1.386, H27 1.080

Triple bond: N1#C2
Aromatic bonds: C3:C4, C3:C17, C4:C5, C5:C6, C6:C16, C7:C8, C7:C15, C8:N9, N9:C10, C10:C11, C10:C15, C11:C12, C12:C13, C13:C14, C14:C15, C16:C17

SMILES: N#Cc1ccc(-c2c[nH]c3ccccc23)cc1


16
C6H7Cl2N
Cl 0.048 2.185 -2.698
C 0.688 0.532 -2.367
C 0.604 0.184 -0.934
C 1.589 -0.206 -0.058
C 0.961 -0.486 1.185
C -0.383 -0.241 1.031
C -1.480 -0.317 2.015
Cl -2.772 -1.465 1.503
N -0.587 0.161 -0.260
H 1.722 0.520 -2.694
H 0.102 -0.133 -2.994
H 2.636 -0.286 -0.291
H 1.434 -0.820 2.093
H -1.102 -0.669 2.968
H -1.983 0.636 2.156
H -1.478 0.405 -0.655

Bonds of each atom but hydrogen, with their lengths:
Cl1: C2 1.803
C2: Cl1 1.803, C3 1.477, H10 1.085, H11 1.086
C3: C2 1.477, C4 1.375, N9 1.369
C4: C3 1.375, C5 1.421, H12 1.076
C5: C4 1.421, C6 1.375, H13 1.077
C6: C5 1.375, C7 1.476, N9 1.367
C7: C6 1.476, Cl8 1.803, H14 1.084, H15 1.087
Cl8: C7 1.803
N9: C3 1.369, C6 1.367, H16 1.005

Aromatic bonds: C3:C4, C3:N9, C4:C5, C5:C6, C6:N9

SMILES: ClCc1ccc(CCl)[nH]1